## Conformers (computed, isolated molecules, atoms numbered as in the SMILES, hydrogens last, from a machine-learned potential, ±0.1 kcal/mol)

### CP(C)[C@@H]1NC[C@@H](O)[C@H]1NC(=O)Oc1cnn(C(F)(F)F)n1

conformer: shape | ΔE (kcal/mol)
1: C1-P2-C4-N5 -172°; C6-C7-O8-H34 -76°; C7-C9-N10-C11 -124°; C9-N10-C11-O12 -7°; N10-C11-O13-C14 180° | 0.00
2: C1-P2-C4-N5 -50°; C6-C7-O8-H34 -73°; C7-C9-N10-C11 -143°; C9-N10-C11-O12 6°; N10-C11-O13-C14 -179° | 0.55
3: C1-P2-C4-N5 44°; C6-C7-O8-H34 171°; C7-C9-N10-C11 -97°; C9-N10-C11-O12 9°; N10-C11-O13-C14 -179° | 0.83
4: C1-P2-C4-N5 -75°; C6-C7-O8-H34 -161°; C7-C9-N10-C11 -125°; C9-N10-C11-O12 -3°; N10-C11-O13-C14 -179° | 1.07
5: C1-P2-C4-N5 75°; C6-C7-O8-H34 -67°; C7-C9-N10-C11 -130°; C9-N10-C11-O12 -5°; N10-C11-O13-C14 180° | 1.48

### CP(C)[C@@H]1NC[C@@H]2[C@@H]1[C@@H](S(C)(=O)=O)C[C@H]2/N=C/c1nnn[nH]1

1: C1-P2-C4-N5 -58°; C8-C9-S10-C11 -81°; C14-C15-N16-C17 -122°; N16-C17-C18-N19 180° | 0.00
2: C1-P2-C4-N5 -58°; C8-C9-S10-C11 -83°; C14-C15-N16-C17 -122°; N16-C17-C18-N19 180° | 0.12
3: C1-P2-C4-N5 43°; C8-C9-S10-C11 173°; C14-C15-N16-C17 -124°; N16-C17-C18-N19 -179° | 3.12
4: C1-P2-C4-N5 -149°; C8-C9-S10-C11 52°; C14-C15-N16-C17 129°; N16-C17-C18-N19 -178° | 3.61
5: C1-P2-C4-N5 -149°; C8-C9-S10-C11 174°; C14-C15-N16-C17 -121°; N16-C17-C18-N19 -178° | 3.90

### CP(C)[C@@H]1NC[C@@H]2[C@H]1[C@@H](S(C)(=O)=O)C[C@H]2/N=C/c1nnn[nH]1

1: C1-P2-C4-N5 -168°; C8-C9-S10-C11 -179°; C14-C15-N16-C17 -124°; N16-C17-C18-N19 -180° | 0.00
2: C1-P2-C4-N5 -69°; C8-C9-S10-C11 -76°; C14-C15-N16-C17 -126°; N16-C17-C18-N19 178° | 0.08
3: C1-P2-C4-N5 -53°; C8-C9-S10-C11 -78°; C14-C15-N16-C17 -124°; N16-C17-C18-N19 173°; hydrogen bond N22-H···O12 1.96 Å | 0.14
4: C1-P2-C4-N5 45°; C8-C9-S10-C11 -69°; C14-C15-N16-C17 -126°; N16-C17-C18-N19 179° | 1.66
5: C1-P2-C4-N5 -48°; C8-C9-S10-C11 -72°; C14-C15-N16-C17 -120°; N16-C17-C18-N19 179° | 3.25

### CP(C)[C@@H]1NC[C@@H]2[C@H]1[C@H](S(C)(=O)=O)C[C@H]2/N=C\c1nnn[nH]1

1: C1-P2-C4-N5 -71°; C8-C9-S10-C11 170°; C14-C15-N16-C17 -87°; N16-C17-C18-N19 178°; hydrogen bond N22-H···O12 1.86 Å | 0.00
2: C1-P2-C4-N5 89°; C8-C9-S10-C11 165°; C14-C15-N16-C17 -156°; N16-C17-C18-N19 -17° | 2.72
3: C1-P2-C4-N5 -70°; C8-C9-S10-C11 -81°; C14-C15-N16-C17 -159°; N16-C17-C18-N19 167° | 2.85
4: C1-P2-C4-N5 -164°; C8-C9-S10-C11 -179°; C14-C15-N16-C17 -162°; N16-C17-C18-N19 -11° | 3.34
5: C1-P2-C4-N5 -62°; C8-C9-S10-C11 -180°; C14-C15-N16-C17 -162°; N16-C17-C18-N19 -10° | 3.90